# Enthalpies of isomers, computed (isolated molecules, 298.15 K, machine-learned potential, ±1.2 kJ/mol)

## C11H21N5O4S

| isomer | relative enthalpy (kJ/mol) |
| --- | --- |
| N[C@@H](/C=N/O)[C@@H]1CNC[C@@H](NO)[C@@H]1C(=O)N[C@H]1OCCS1 | 0 |
| N[C@@H](/C=N/O)[C@H]1CNC[C@@H](NO)[C@@H]1C(=O)N[C@@H]1OCCS1 | 8 |
| N[C@@H](/C=N/O)[C@@H]1CNC[C@@H](NO)[C@@H]1C(=O)N[C@@H]1OCCS1 | 10 |
| N[C@@H](/C=N/O)[C@H]1CNC[C@@H](NO)[C@@H]1C(=O)N[C@H]1OCCS1 | 22 |

## C9H18FP

| isomer | relative enthalpy (kJ/mol) |
| --- | --- |
| C[C@@H]1CCCC[C@]1(F)P(C)C | 0 |
| C[C@@H]1CCCC[C@@]1(F)P(C)C | 3 |

## C14H21F2N5OS

| isomer | relative enthalpy (kJ/mol) |
| --- | --- |
| FC(F)(N[C@@H]1C[C@@H]2CCCC[C@]23NCC[C@@H]3CS1)c1nnon1 | 0 |
| FC(F)(N[C@@H]1C[C@@H]2CCCC[C@@]23NCC[C@H]3CS1)c1nnon1 | 1 |
| FC(F)(N[C@@H]1C[C@@H]2CCCC[C@@]23NCC[C@@H]3CS1)c1nnon1 | 9 |
| FC(F)(N[C@@H]1C[C@@H]2CCCC[C@]23NCC[C@H]3CS1)c1nnon1 | 30 |

## C11H11NO3

| isomer | relative enthalpy (kJ/mol) |
| --- | --- |
| O=C(O)CC(=O)/N=C\Cc1ccccc1 | 0 |
| O=C(O)CC(=O)/N=C/Cc1ccccc1 | 2 |